Fish of single atoms of H, H14, computed

Start (Å):
H (1.91, 0.51, -0.00); H (0.95, 0.84, 0.01); H (0.18, 1.19, -0.08); H (-0.64, 0.82, -0.19); H (-1.41, 0.16, 0.07); H (-1.82, -0.52, 0.02); H (-2.77, -0.90, 0.03); H (-2.49, 0.04, 0.09); H (-2.68, 0.98, -0.01); H (-2.07, 0.34, 0.08); H (-0.49, -0.74, -0.00); H (0.26, -1.32, -0.08); H (0.95, -0.89, 0.03); H (1.88, -0.42, 0.02)

Relaxed: 7 H2
Energy released: 2023 kJ/mol, ±2%

* * *

House of single atoms of S and Zn, Zn8S8

Start (Å):
S (-4.59, 0.10, 0.05); Zn (-2.50, -0.05, 0.06); S (-0.34, -0.13, -0.06); Zn (1.83, 0.06, -0.00); S (4.02, -0.19, -0.18); Zn (4.54, 1.64, -0.07); S (4.65, 3.71, 0.03); Zn (4.56, 5.95, 0.09); S (3.22, 7.46, -0.09); Zn (1.73, 8.88, -0.08); S (0.29, 10.39, 0.01); Zn (-1.40, 9.38, 0.04); S (-2.78, 8.03, 0.08); Zn (-4.26, 6.32, 0.03); S (-4.56, 4.15, 0.08); Zn (-4.58, 2.12, -0.05)

Relaxed: Zn8S8
Energy released: 669 kJ/mol, ±2%

Relaxed positions (Å):
S -1.06 2.19 2.18
Zn -0.16 2.34 0.21
S -0.17 3.43 -1.80
Zn 2.04 2.90 -1.47
S 1.99 1.17 0.01
Zn 2.97 2.35 1.53
S 4.05 4.00 2.38
Zn 3.75 4.80 0.41
S 3.14 4.91 -1.66
Zn 0.79 5.47 -1.35
S 0.23 7.48 -0.76
Zn -1.84 7.16 -1.17
S -3.90 6.87 -1.65
Zn -4.27 5.46 -0.09
S -4.81 4.09 1.45
Zn -2.89 3.20 1.74

* * *

Spiral of single atoms of Be and O, Be10O19

Start (Å):
Be -0.36 0.77 0.08
O -1.52 -0.03 -0.03
O -1.09 -1.42 0.07
O 0.12 -2.16 -0.04
Be 1.61 -1.88 0.00
O 2.62 -0.77 0.03
O 2.99 0.62 0.04
O 2.52 2.09 -0.05
O 1.38 3.16 0.06
O 0.09 3.59 0.10
Be -1.29 3.42 -0.02
Be -2.76 2.80 0.10
O -3.66 1.68 0.00
O -4.22 0.31 -0.13
O -4.27 -1.02 -0.05
O -3.88 -2.52 -0.03
Be -2.91 -3.78 0.05
Be -1.67 -4.39 0.05
Be -0.26 -4.95 -0.09
O 1.26 -4.96 0.00
O 2.51 -4.56 -0.02
O 3.77 -3.68 -0.09
O 4.76 -2.62 0.07
O 5.59 -1.17 0.03
O 5.83 0.17 0.04
Be 5.69 1.63 0.02
Be 5.20 3.09 -0.09
O 4.26 4.36 0.08
Be 3.20 5.46 -0.03

Relaxed: Be6O12, Be3O3, BeO2 and O2 (oxygen)
Energy released: 57.9 eV, ±2%

Heated to 2200 K, 1.5 ps at each temperature: Be6O10, Be3O3, BeO2 and 2 O2 (oxygen)

* * *

Spiral of single atoms of Ca and F, Ca14F14

Start (Å):
Ca (-2.35, 0.01, 0.04); F (-1.87, -2.34, -0.05); Ca (0.28, -3.55, 0.02); F (2.48, -3.13, 0.07); Ca (4.33, -1.35, -0.01); F (4.69, 0.98, 0.01); Ca (3.98, 3.27, 0.06); F (2.41, 4.96, -0.09); Ca (0.08, 5.68, 0.12); F (-2.35, 5.57, -0.02); Ca (-4.44, 4.57, -0.06); F (-6.00, 2.87, -0.04); Ca (-6.87, 0.54, -0.04); F (-6.86, -1.82, -0.07); Ca (-6.20, -4.20, -0.12); F (-4.81, -6.11, 0.11); Ca (-2.60, -7.29, -0.14); F (-0.37, -8.01, -0.07); Ca (2.02, -8.22, 0.00); F (4.48, -7.36, -0.01); Ca (6.31, -5.94, -0.02); F (7.95, -4.20, 0.07); Ca (8.82, -2.11, -0.01); F (9.29, 0.39, 0.10); Ca (9.14, 2.89, 0.04); F (8.27, 5.03, 0.03); Ca (6.99, 7.13, -0.11); F (5.32, 8.77, -0.04)

Relaxed: Ca14F14
Energy released: 1494 kJ/mol, ±2%

* * *

Star of single atoms of S, S21

Start (Å):
S -0.18 7.13 0.02
S -0.73 5.10 0.01
S -1.33 3.18 -0.06
S -1.95 1.24 0.04
S -2.55 -0.65 0.07
S -3.21 -2.72 -0.02
S -3.77 -4.50 0.06
S -1.85 -3.98 0.11
S -0.26 -2.86 -0.01
S 1.48 -1.62 0.02
S 3.22 -0.42 0.03
S 4.77 0.79 -0.04
S 6.42 1.92 -0.02
S 3.11 2.35 0.08
S 0.95 2.13 -0.02
S -3.13 2.25 0.05
S -5.11 2.13 0.03
S -4.90 0.71 0.07
S 1.80 -4.11 0.05
S 3.46 -5.29 0.05
S 3.14 -2.62 0.09

Relaxed: S8, 2 S5 and S3
Energy released: 3367 kJ/mol, ±2%

Heated to 2200 K, 1.5 ps at each temperature: S8, S4, S3 and 3 S2

* * *

Stick-man of single atoms of Be and O, Be10O10

Start (Å):
Be 1.39 0.01 0.01
Be 0.67 1.28 0.03
Be -0.72 1.42 0.05
Be -1.50 -0.02 -0.07
Be -0.88 -1.24 0.00
O 0.76 -1.29 0.02
O -0.05 -2.98 -0.08
O -0.00 -4.45 -0.03
Be 0.11 -5.93 0.04
O -3.51 -0.60 0.12
Be -2.12 -1.49 0.01
O -0.88 -2.44 -0.03
O 1.90 -2.36 0.07
Be 3.43 -1.85 -0.00
Be -2.44 -10.05 0.05
O -1.75 -8.75 -0.07
Be -1.11 -7.66 -0.01
O 1.11 -7.63 0.03
O 1.76 -8.72 0.03
O 2.47 -9.89 -0.03

Relaxed: Be10O8 and O2 (oxygen)
Energy released: 5407 kJ/mol, ±2%

Relaxed positions (Å):
Be 1.61 -1.87 0.12
Be 1.07 2.24 0.29
Be -0.98 2.62 0.08
Be -2.72 1.50 -0.20
Be -0.87 -2.93 -0.20
O 0.57 -2.81 -0.04
O -1.10 -4.77 -0.18
O -2.33 -5.32 -0.36
Be -1.13 -6.35 -0.09
O -3.40 0.28 -0.36
Be -2.84 -1.05 -0.37
O -2.16 -2.29 -0.34
O 2.56 -0.81 0.28
Be 2.33 0.59 0.34
Be 1.34 -11.33 0.79
O 0.74 -10.09 0.56
Be 0.09 -8.85 0.33
O -0.58 -7.62 0.10
O 2.72 -7.56 -0.34
O 3.73 -8.21 -0.24

Heated to 2200 K, 1.5 ps at each temperature: Be6O5, Be4O3 and O2 (oxygen)